## Bond strengths, calculated (gas phase, 298.15 K, ±0.5 kcal/mol)

### CN(C)c1cc[nH]c(=O)c1

| bond | radicals formed | bond dissociation enthalpy (kcal/mol) |
| --- | --- | --- |
| C-H | CN(C)c1[c]c(=O)[nH]cc1 + [H] (hydrogen atom) | 115.2 |
| C-H | CN(C)c1[c]c[nH]c(=O)c1 + [H] (hydrogen atom) | 114.6 |
| C-H | CN(C)c1c[c][nH]c(=O)c1 + [H] (hydrogen atom) | 112.9 |
| N-H | CN(C)C1=CC(=O)[N]C=C1 + [H] (hydrogen atom) | 97.1 |
| C-N | C[N]C + O=c1c[c]cc[nH]1 | 96.7 |
| C-H | [CH2]N(C)c1cc[nH]c(=O)c1 + [H] (hydrogen atom) | 90.6 |
| C-N | [CH3] (methyl radical) + C[N]c1cc[nH]c(=O)c1 | 74.0 |

### COP(=O)(OC)C(C)CS

| bond | radicals formed | bond dissociation enthalpy (kcal/mol) |
| --- | --- | --- |
| O-P | C[O] (methoxy radical) + CO[P](=O)C(C)CS | 109.2 |
| C-H | [CH2]C(CS)P(=O)(OC)OC + [H] (hydrogen atom) | 101.6 |
| C-H | [CH2]OP(=O)(OC)C(C)CS + [H] (hydrogen atom) | 98.8 |
| C-H | COP(=O)(OC)[C](C)CS + [H] (hydrogen atom) | 93.9 |
| C-H | COP(=O)(OC)C(C)[CH]S + [H] (hydrogen atom) | 91.7 |
| C-O | [CH3] (methyl radical) + COP([O])(=O)C(C)CS | 90.4 |
| C-P | CO[P](=O)OC + C[CH]CS | 88.5 |
| S-H | COP(=O)(OC)C(C)C[S] + [H] (hydrogen atom) | 87.2 |
| C-C | COP(=O)([CH]CS)OC + [CH3] (methyl radical) | 85.7 |
| C-C | C[CH]P(=O)(OC)OC + [CH2]S | 81.1 |
| C-S | [CH2]C(C)P(=O)(OC)OC + [SH] (sulfanyl radical) | 74.4 |